Calculated conformers (gas phase, atoms numbered as in the SMILES, hydrogens last, machine-learned potential, ±0.4 kJ/mol)

CC(=O)CCc1cccc(Br)c1:

| conformer | shape | energy above the lowest (kJ/mol) |
| --- | --- | --- |
| 1 | C1-C2-C4-C5 -161°; C2-C4-C5-C6 72°; C4-C5-C6-C7 -97° | 0.00 |
| 2 | C1-C2-C4-C5 -179°; C2-C4-C5-C6 -180°; C4-C5-C6-C7 91° | 2.22 |
| 3 | C1-C2-C4-C5 174°; C2-C4-C5-C6 178°; C4-C5-C6-C7 -90° | 2.24 |

CC(=O)CCc1cccc(C(C)(C)C)c1:

| conformer | shape | energy above the lowest (kJ/mol) |
| --- | --- | --- |
| 1 | C1-C2-C4-C5 120°; C2-C4-C5-C6 -64°; C4-C5-C6-C7 -87°; C9-C10-C11-C12 -1° | 0.00 |
| 2 | C1-C2-C4-C5 -114°; C2-C4-C5-C6 62°; C4-C5-C6-C7 -95°; C9-C10-C11-C12 179° | 2.42 |
| 3 | C1-C2-C4-C5 -139°; C2-C4-C5-C6 69°; C4-C5-C6-C7 -94°; C9-C10-C11-C12 -179° | 2.73 |
| 4 | C1-C2-C4-C5 -131°; C2-C4-C5-C6 67°; C4-C5-C6-C7 -93°; C9-C10-C11-C12 -178° | 2.87 |
| 5 | C1-C2-C4-C5 -179°; C2-C4-C5-C6 180°; C4-C5-C6-C7 -87°; C9-C10-C11-C12 -120° | 3.14 |